**Computed heats of reaction (gas phase, 298.15 K, ±2 kJ/mol)**

{"reaction": "O=CCCCC1CCC1 + [H][H] → OCCCCC1CCC1", "type": "hydrogenation of the C=O bond", "delta_h_kj_per_mol": -67.2, "delta_g_kj_per_mol": -32.3, "log10_k": 5.7}
{"reaction": "O=CCCCCC(=O)O → CCCCC=O + O=C=O", "type": "loss of carbon dioxide", "delta_h_kj_per_mol": -26.1, "delta_g_kj_per_mol": -74.0, "log10_k": 13.0}
{"reaction": "O=CCCCCCl + O → O=CCCCCO + Cl", "type": "exchange of chlorine for hydroxyl", "delta_h_kj_per_mol": 28.5, "delta_g_kj_per_mol": 30.4, "log10_k": -5.3}